A distorted molecule: computed positions (Å), relaxed positions (Å), forces (eV/Å, ±0.009) and work on the way back, half of force times distance (eV); atoms in the order of the SMILES, hydrogens last

**C#CC/C=C\C(=C)C=C**

atom x y z x0 y0 z0 Fx Fy Fz work
C1 -1.830 -3.408 0.633 -1.716 -3.411 0.502 -0.937 -5.021 -0.093 -0.040
C2 -1.616 -2.290 0.651 -1.641 -2.226 0.708 1.537 8.618 1.386 0.296
C3 -1.432 -0.878 0.925 -1.510 -0.787 0.954 -4.031 3.337 0.433 0.315
C4 -0.196 -0.369 1.548 -0.130 -0.424 1.430 1.936 -0.550 -4.794 0.362
C5 0.793 0.060 0.697 0.817 0.170 0.695 1.833 1.970 1.073 0.129
C6 0.812 0.433 -0.789 0.712 0.531 -0.731 -0.877 3.726 1.977 0.284
C7 0.334 -0.333 -1.751 0.305 -0.357 -1.655 0.188 -0.560 2.169 0.108
C8 1.080 2.005 -1.117 1.110 1.881 -1.136 -1.141 -9.595 -7.605 0.650
C9 1.437 2.884 -0.348 1.434 2.870 -0.297 1.303 3.753 5.294 0.107
H10 -1.887 -4.314 0.246 -1.791 -4.453 0.321 -0.443 -3.663 -0.874 0.201
H11 -2.248 -0.482 1.774 -2.242 -0.496 1.709 1.299 -1.394 -2.326 0.089
H12 -1.707 -0.229 -0.050 -1.746 -0.246 0.038 0.694 -1.497 2.166 0.094
H13 0.052 -0.717 2.484 0.096 -0.668 2.461 0.406 -0.111 2.156 -0.019
H14 1.758 0.473 1.208 1.753 0.421 1.181 -1.609 -1.021 -0.801 0.041
H15 0.327 -0.046 -2.731 0.251 -0.076 -2.698 -0.187 0.587 -2.363 -0.041
H16 -0.071 -1.237 -1.394 0.038 -1.369 -1.387 -0.223 -1.350 -0.426 0.075
H17 1.176 2.094 -2.321 1.126 2.065 -2.205 -0.483 0.170 2.930 0.180
H18 1.483 2.857 0.706 1.416 2.732 0.776 -0.079 -0.631 1.054 0.079
H19 1.692 3.787 -0.701 1.718 3.843 -0.668 0.815 3.233 -1.357 0.079

Sum of the work: 2.990 eV. Energy above the relaxed shape: 3.156 eV